**Calculated geometry (isolated molecules, Å, at the energy minimum)**

**CC(C)c1c[nH]c(-c2ccccc2)n1, C12H14N2**

28
CC(C)c1c[nH]c(-c2ccccc2)n1 C12H14N2
C -0.733 -0.109 1.859
H -1.099 -1.579 4.897
N -0.156 -1.640 -0.016
C 0.306 -0.168 -1.567
H 1.703 -1.114 -3.771
C 0.232 -1.515 -1.331
C 0.712 0.553 -2.813
H -0.095 1.249 -3.058
C 1.978 1.371 -2.566
C -0.311 -0.384 0.486
H 0.411 -2.371 -1.955
H -1.177 1.934 1.420
H -0.362 -2.498 0.459
H -0.344 -2.089 2.621
C -1.127 -0.807 4.140
H 1.169 0.142 -4.883
H 2.228 1.967 -3.443
H -1.895 0.694 5.468
C -1.569 0.471 4.462
C -1.170 1.176 2.191
C -1.584 1.461 3.484
H -1.925 2.457 3.729
H -0.010 -0.970 -4.186
H 2.818 0.708 -2.352
H 1.844 2.036 -1.716
C 0.900 -0.406 -3.981
N -0.036 0.524 -0.427
C -0.709 -1.095 2.847

Rotational constants (GHz): 2.095, 0.328, 0.295

**CC(C)c1c[nH]c(C#N)n1, C7H9N3**

19
CC(C)c1c[nH]c(C#N)n1 C7H9N3
C 1.188 0.459 1.844
C -0.144 -1.647 1.517
C 0.663 0.116 -3.500
C -0.122 -0.132 1.327
N 0.557 -0.196 -1.080
H 1.202 1.543 1.737
H -1.088 -2.074 1.181
H -0.005 -1.902 2.568
H -0.952 0.306 1.887
C -1.331 0.959 -0.682
C 0.086 0.286 -2.209
H -1.593 1.453 -2.741
C -0.324 0.220 -0.112
H -2.190 1.447 -0.260
N -1.060 0.995 -2.024
H 2.026 0.052 1.279
H 1.329 0.213 2.896
H 0.659 -2.105 0.941
N 1.099 0.006 -4.567

Rotational constants (GHz): 2.975, 0.769, 0.702

**CC(C)c1c[nH]c(C(C)(C)C)n1, C10H18N2**

30
CC(C)c1c[nH]c(C(C)(C)C)n1 C10H18N2
H 3.745 -0.120 0.204
C -2.447 -0.389 -1.439
H -0.372 -0.526 2.665
C 1.973 1.808 0.934
C 0.370 -0.055 0.745
C -2.530 0.977 -2.119
C -1.507 -0.339 -0.277
H 1.604 0.374 3.223
H -2.689 -1.492 -3.289
H 2.032 -1.231 2.593
C 2.180 -0.158 2.463
H -1.986 -2.443 -1.973
H -3.434 -0.651 -1.052
C -2.009 -1.459 -2.438
H -1.007 -1.233 -2.803
H -1.542 1.276 -2.465
H -3.202 0.940 -2.977
H -2.643 -0.890 1.566
C 2.706 -0.405 0.034
H 1.340 2.326 1.655
H 2.421 -0.126 -0.978
H -2.892 1.738 -1.429
H 3.011 2.085 1.124
N -0.179 -0.003 -0.448
N -0.546 -0.410 1.685
H 2.626 -1.489 0.121
H 1.697 2.141 -0.065
H 3.232 0.059 2.645
C 1.803 0.290 1.052
C -1.753 -0.595 1.042

Rotational constants (GHz): 1.779, 0.536, 0.501

**CC(C)c1c[nH]c(C(N)=O)n1, C7H11N3O**

22
CC(C)c1c[nH]c(C(N)=O)n1 C7H11N3O
H 0.569 4.399 -1.759
O 1.252 2.403 -3.180
N 0.477 3.496 -1.334
C -0.043 -2.450 1.520
H -2.073 -0.955 2.661
N 0.956 -0.046 -1.872
H -1.909 0.466 1.617
H 1.322 -0.135 -2.804
C 0.199 -0.374 0.157
H -0.616 -2.961 0.744
H 0.134 3.390 -0.397
C 0.640 1.134 -1.299
H 1.010 -2.700 1.390
N 0.179 0.982 -0.076
H 0.847 -2.065 -1.163
C -0.275 -0.947 1.455
H -0.368 -2.843 2.482
H 0.307 -0.469 2.248
C 0.681 -1.025 -0.956
C -1.747 -0.608 1.681
C 0.823 2.400 -2.037
H -2.365 -1.092 0.923

Rotational constants (GHz): 2.730, 0.613, 0.522